**Enthalpies of isomers (computed, isolated molecules, 298.15 K)**

C6H11NO2 (±0.8 kJ/mol):

{"isomer": "C/N=C(/O)CCC(C)=O", "delta_h_relative_to_the_lowest_isomer_listed_kj_per_mol": 7.8}
{"isomer": "C/N=C(\\O)CCC(C)=O", "delta_h_relative_to_the_lowest_isomer_listed_kj_per_mol": 0.0}

C12H16NO2P (±1.1 kJ/mol):

{"isomer": "COc1ccc([C@H]2C(=O)N[C@H]2P(C)C)cc1", "delta_h_relative_to_the_lowest_isomer_listed_kj_per_mol": 0.2}
{"isomer": "COc1ccc([C@H]2C(=O)N[C@@H]2P(C)C)cc1", "delta_h_relative_to_the_lowest_isomer_listed_kj_per_mol": 0.0}

C11H20N4O2S3 (±1.3 kJ/mol):

{"isomer": "CO[C@H]1SC[C@H](N(C)COc2cc(N(C)CN)sn2)S1", "delta_h_relative_to_the_lowest_isomer_listed_kj_per_mol": 7.0}
{"isomer": "CO[C@H]1SC[C@@H](N(C)COc2cc(N(C)CN)sn2)S1", "delta_h_relative_to_the_lowest_isomer_listed_kj_per_mol": 0.0}

C11H11NO3 (±1 kJ/mol):

{"isomer": "C=C[C@H](O/C=C\\c1ccccc1)[N+](=O)[O-]", "delta_h_relative_to_the_lowest_isomer_listed_kj_per_mol": 0.2}
{"isomer": "C=C[C@H](O/C=C/c1ccccc1)[N+](=O)[O-]", "delta_h_relative_to_the_lowest_isomer_listed_kj_per_mol": 0.0}

C5H8OS2 (±0.8 kJ/mol):

{"isomer": "C1O[C@H]2CS[C@@H]2CS1", "delta_h_relative_to_the_lowest_isomer_listed_kj_per_mol": 14.1}
{"isomer": "C1O[C@H]2CS[C@H]2CS1", "delta_h_relative_to_the_lowest_isomer_listed_kj_per_mol": 0.0}

C6H11NO2 (±1.7 kJ/mol):

{"isomer": "CON1CC[C@H](C=O)C1", "delta_h_relative_to_the_lowest_isomer_listed_kj_per_mol": 248.2}
{"isomer": "CC(=O)O[C@H]1CCNC1", "delta_h_relative_to_the_lowest_isomer_listed_kj_per_mol": 17.8}
{"isomer": "CC(=O)N1CC[C@H](O)C1", "delta_h_relative_to_the_lowest_isomer_listed_kj_per_mol": 0.0}

C13H14N2 (±3 kJ/mol):

{"isomer": "C=C[C@H](N/C=C\\C#CC)c1ccncc1", "delta_h_relative_to_the_lowest_isomer_listed_kj_per_mol": 270.3}
{"isomer": "C#CC[C@](N)(C#N)Cc1ccc(C)cc1", "delta_h_relative_to_the_lowest_isomer_listed_kj_per_mol": 165.2}
{"isomer": "C=C[C@H](N/C=C\\C#N)c1ccc(C)cc1", "delta_h_relative_to_the_lowest_isomer_listed_kj_per_mol": 110.7}
{"isomer": "N#C[C@H]1C=CCC[C@@H]1c1ccc(N)cc1", "delta_h_relative_to_the_lowest_isomer_listed_kj_per_mol": 30.2}
{"isomer": "NCc1cc(Cc2ccccc2)ccn1", "delta_h_relative_to_the_lowest_isomer_listed_kj_per_mol": 0.0}

C8H15NO2 (±0.9 kJ/mol):

{"isomer": "CC(C)(C)[C@H](O)/C=C/C(N)=O", "delta_h_relative_to_the_lowest_isomer_listed_kj_per_mol": 1.3}
{"isomer": "CC(C)(C)[C@H](O)/C=C\\C(N)=O", "delta_h_relative_to_the_lowest_isomer_listed_kj_per_mol": 0.0}